Distorted molecules: computed positions (Å) and forces (eV/Å, ±0.009); atoms in the order of the SMILES, hydrogens last

## CC(=O)C[C@H](Br)CCC(N)=O

Energy above the relaxed shape: 8.30 eV

atom,x (Å),y (Å),z (Å),Fx (eV/Å),Fy (eV/Å),Fz (eV/Å)
C1,-0.15,1.82,1.95,-1.24,5.29,-5.15
C2,0.18,1.59,0.42,0.20,-3.52,3.68
O3,1.28,1.12,0.20,1.21,1.04,-0.73
C4,-0.90,1.25,-0.48,-7.59,5.70,10.11
C5,-0.70,0.43,-1.43,3.47,-2.35,-13.94
Br6,-2.22,0.82,-2.77,0.04,-0.09,-0.17
C7,-0.61,-0.99,-1.53,3.95,-2.30,1.70
C8,0.65,-1.46,-0.66,1.17,-4.55,-3.73
C9,0.50,-1.66,0.84,3.03,1.64,-0.26
N10,1.70,-2.02,1.62,0.99,-8.80,-21.56
O11,-0.53,-1.32,1.35,-1.06,-0.43,1.03
H12,-0.86,2.73,1.83,0.67,-1.40,0.98
H13,0.77,2.26,2.18,1.29,-0.09,1.91
H14,-0.64,1.02,2.38,-0.45,-1.89,1.10
H15,-1.76,0.64,0.07,1.44,1.51,0.73
H16,-1.55,2.13,-0.69,0.98,-0.33,-0.26
H17,0.16,0.93,-2.02,-0.69,-1.30,0.06
H18,-0.48,-1.46,-2.50,0.63,1.02,-0.58
H19,-1.46,-1.49,-1.29,-2.98,-1.30,1.86
H20,1.02,-2.75,-1.10,-1.41,3.32,1.26
H21,1.52,-0.98,-1.21,-0.66,-0.17,1.90
H22,1.74,-1.59,2.29,1.03,10.33,16.63
H23,2.69,-1.70,0.84,-4.03,-1.33,3.44

## Cc1ccc([C@H](C=O)/C=C/CF)cc1

Energy above the relaxed shape: 1.84 eV

atom,x (Å),y (Å),z (Å),Fx (eV/Å),Fy (eV/Å),Fz (eV/Å)
C1,-2.76,0.61,3.04,1.99,4.38,0.55
C2,-1.81,0.26,2.01,1.48,-3.94,-2.10
C3,-0.39,0.42,2.12,-3.03,1.80,2.92
C4,0.45,-0.06,1.21,1.64,-1.21,-3.46
C5,-0.03,-0.77,0.02,2.06,1.14,2.58
C6,0.94,-1.30,-0.97,-0.17,-1.78,-0.45
C7,2.06,-2.07,-0.27,3.10,2.02,-2.23
O8,3.27,-1.84,-0.48,-2.40,-0.29,0.49
C9,1.48,-0.30,-1.90,1.16,2.60,-1.72
C10,1.00,0.99,-1.96,5.20,-2.93,-3.73
C11,1.65,1.96,-3.00,-3.44,-0.01,3.25
F12,0.58,2.44,-3.76,0.54,0.04,-0.52
C13,-1.35,-1.02,-0.01,-1.57,-2.99,-3.48
C14,-2.22,-0.65,0.95,-2.61,2.67,2.12
H15,-3.12,1.62,2.75,-0.48,-0.20,0.06
H16,-2.27,0.87,3.98,-0.07,-0.63,0.04
H17,-3.57,0.02,3.16,-2.23,-2.04,0.31
H18,-0.02,0.97,3.03,-0.19,-0.53,-1.04
H19,1.51,0.15,1.30,0.06,-0.19,-0.03
H20,0.40,-2.09,-1.60,0.53,0.74,0.77
H21,1.82,-2.88,0.33,-0.90,-1.60,1.45
H22,2.38,-0.58,-2.59,-1.97,0.33,1.45
H23,0.28,1.29,-1.34,-2.94,1.51,2.29
H24,2.07,2.80,-2.48,0.26,0.62,0.19
H25,2.38,1.48,-3.53,1.37,-1.15,-1.71
H26,-1.70,-1.70,-0.91,0.48,1.47,1.87
H27,-3.36,-0.87,0.86,2.11,0.16,0.14

## CC(C)(C)c1ccon1

Energy above the relaxed shape: 10.97 eV

atom,x (Å),y (Å),z (Å),Fx (eV/Å),Fy (eV/Å),Fz (eV/Å)
C1,0.72,-1.21,-0.23,22.64,-17.11,-11.82
C2,-0.14,-0.61,0.29,-9.94,15.01,12.12
C3,-1.41,-1.18,0.15,-5.93,1.51,3.69
C4,0.25,-0.49,2.06,-0.37,13.03,-6.06
C5,0.03,0.98,-0.01,-1.68,-2.51,-3.64
C6,0.81,1.47,-1.14,1.14,-1.72,-3.66
C7,0.10,2.65,-1.54,5.57,-9.18,2.42
O8,-0.59,2.86,-0.56,-7.86,5.81,2.51
N9,-0.99,1.81,0.11,1.19,-1.80,3.63
H10,0.91,-2.47,0.21,-1.01,3.16,-0.90
H11,0.88,-1.56,-1.43,-1.76,1.27,2.45
H12,1.96,-1.02,-0.21,-3.12,0.58,0.77
H13,-2.23,-0.51,0.73,1.64,-1.35,-1.65
H14,-1.50,-2.11,0.68,0.35,-0.75,0.20
H15,-1.71,-1.34,-0.82,-0.65,-0.13,-2.30
H16,0.21,-1.38,2.25,-0.21,-10.24,3.17
H17,1.42,0.05,1.97,-3.88,-1.53,0.89
H18,-0.79,0.18,2.27,3.53,-1.67,0.42
H19,1.53,0.83,-1.88,-1.77,1.68,2.38
H20,0.42,3.36,-2.05,2.12,5.93,-4.63

## C[S@](=O)[C@H]1C(=O)NC(=O)[C@@H]1c1ccc(N)cc1

Energy above the relaxed shape: 2.56 eV

atom,x (Å),y (Å),z (Å),Fx (eV/Å),Fy (eV/Å),Fz (eV/Å)
C1,-3.88,1.33,1.55,4.85,-1.47,1.07
S2,-3.21,0.63,0.03,-0.64,-1.53,-0.29
O3,-3.91,-0.69,-0.22,0.62,1.37,0.25
C4,-1.53,0.17,0.61,1.22,2.42,-0.49
C5,-1.56,-0.87,1.66,-2.32,-0.24,4.64
O6,-1.93,-0.83,2.89,1.38,0.60,-4.13
N7,-1.27,-2.01,1.06,0.53,-5.68,0.45
C8,-0.81,-2.02,-0.25,-1.30,4.84,1.16
O9,-0.48,-2.91,-0.93,0.68,-2.65,-1.25
C10,-0.77,-0.47,-0.63,-0.62,-1.33,2.43
C11,0.67,-0.12,-0.66,-1.60,1.06,-7.20
C12,1.44,0.13,0.34,3.82,0.52,5.98
C13,2.81,0.46,0.23,0.16,0.56,-2.58
C14,3.45,0.71,-1.10,-7.45,-2.98,5.15
N15,4.67,1.07,-1.10,5.01,1.83,-4.34
C16,2.64,0.42,-2.17,-3.47,0.41,-0.91
C17,1.23,0.13,-1.96,1.15,-1.16,0.21
H18,-3.81,0.56,2.32,0.06,0.38,-0.14
H19,-4.82,1.55,1.33,-4.29,1.26,-0.92
H20,-3.25,2.21,1.77,-0.50,-0.30,0.06
H21,-1.07,1.13,1.04,-0.56,-1.33,-0.90
H22,-1.38,-2.98,1.54,0.23,2.57,-0.77
H23,-1.29,-0.36,-1.56,-0.04,0.31,-0.33
H24,1.03,0.00,1.37,0.61,0.16,-0.76
H25,3.46,0.60,1.08,-0.29,0.02,0.26
H26,5.28,0.75,-0.44,1.26,-0.71,2.31
H27,5.06,0.79,-2.01,0.39,0.77,0.40
H28,2.91,0.64,-3.19,0.37,-0.20,0.01
H29,0.58,-0.11,-2.84,0.76,0.50,0.63